# Proton affinities (calculated, gas phase, 298.15 K, ±0.02 eV)

## OC(S)Cc1cnoc1

| ion formed | atom | proton affinity (eV) |
| --- | --- | --- |
| OC(S)Cc1c[nH+]oc1 | N | 9.022 |
| OC([SH2+])Cc1cnoc1 | S | 8.018 |
| [OH2+]C(S)Cc1cnoc1 | O | 7.898 |

## OC1(C(F)F)CCC1

| ion formed | atom | proton affinity (eV) |
| --- | --- | --- |
| [OH2+]C1(C(F)F)CCC1 | O | 7.984 |

## OC1CC(C(F)(F)F)C1

| ion formed | atom | proton affinity (eV) |
| --- | --- | --- |
| [OH2+]C1CC(C(F)(F)F)C1 | O | 8.059 |

## OC1CC2NCC2O1

| ion formed | atom | proton affinity (eV) |
| --- | --- | --- |
| OC1CC2[NH2+]CC2O1 | N | 9.996 |
| OC1CC2NCC2[OH+]1 | O | 8.626 |